**Electron affinities of radicals, calculated (gas phase, 298.15 K, ±0.5 kcal/mol)**

radical: anion | electron affinity (kcal/mol)
- COCNC(=O)[CH]C#N: COCNC(=O)[CH-]C#N | 65.7
- COC[N]C(=O)CC#N: COC[N-]C(=O)CC#N | 80.3